Computed conformers (gas phase, atoms numbered as in the SMILES, hydrogens last, ±0.1 kcal/mol)

N#CCC(=N)CCO:

conformer: shape | relative energy (kcal/mol)
- 1: C2-C3-C4-N5 124°; C3-C4-C6-C7 176°; C4-C6-C7-O8 64°; C6-C7-O8-H16 -67°; hydrogen bond O8-H···N5 2.15 Å | 0.00
- 2: C2-C3-C4-N5 137°; C3-C4-C6-C7 -167°; C4-C6-C7-O8 -65°; C6-C7-O8-H16 64°; hydrogen bond O8-H···N5 2.12 Å | 0.37
- 3: C2-C3-C4-N5 132°; C3-C4-C6-C7 -47°; C4-C6-C7-O8 -49°; C6-C7-O8-H16 -67° | 1.59
- 4: C2-C3-C4-N5 -124°; C3-C4-C6-C7 89°; C4-C6-C7-O8 -61°; C6-C7-O8-H16 -178° | 1.80
- 5: C2-C3-C4-N5 130°; C3-C4-C6-C7 105°; C4-C6-C7-O8 68°; C6-C7-O8-H16 -166° | 1.96

O/N=C/c1ncnc2c1CCCC2:

- 1: H14-O1-N2-C3 -180°; N2-C3-C4-N5 -169° | 0.00
- 2: H14-O1-N2-C3 180°; N2-C3-C4-N5 -8° | 3.09
- 3: H14-O1-N2-C3 178°; N2-C3-C4-N5 163° | 3.57

O/N=C\c1ncnc2c1CCCC2:

- 1: H14-O1-N2-C3 -1°; N2-C3-C4-N5 1°; hydrogen bond O1-H···N5 1.72 Å | 0.00
- 2: H14-O1-N2-C3 -177°; N2-C3-C4-N5 123° | 2.65

O=Cn1cnc(C#CC#COC(F)(F)F)c1F:

- 1: O1-C2-N3-C4 0°; C10-O11-C12-F13 60° | 0.00
- 2: O1-C2-N3-C4 -180°; C10-O11-C12-F13 -180° | 1.80